## Bond dissociation enthalpies, calculated (isolated molecules, 298.15 K, from a machine-learned potential, ±0.02 eV)

### C#CC(CCC(C)=O)OC(C)=O

bond  radicals formed                                 bond dissociation enthalpy (eV)
C-O   C#C[CH]CCC(C)=O + CC([O])=O                     3.345
C-C   C#C[CH]OC(C)=O + [CH2]CC(C)=O                   3.477
C-C   C#CC(C[CH2])OC(C)=O + acetyl radical, C[C]=O    3.706
C-C   C#CC(CC[C]=O)OC(C)=O + methyl radical, [CH3]    3.711
C-C   C#CC([CH2])OC(C)=O + [CH2]C(C)=O                3.793
C-H   C#C[C](CCC(C)=O)OC(C)=O + hydrogen atom, [H]    3.901
C-H   C#CC(C[CH]C(C)=O)OC(C)=O + hydrogen atom, [H]   4.006
C-C   C#CC(CCC(C)=O)O[C]=O + methyl radical, [CH3]    4.093
C-H   C#CC(CCC([CH2])=O)OC(C)=O + hydrogen atom, [H]  4.194
C-H   C#CC(CCC(C)=O)OC([CH2])=O + hydrogen atom, [H]  4.275
C-O   C#CC([O])CCC(C)=O + acetyl radical, C[C]=O      4.365
C-H   C#CC([CH]CC(C)=O)OC(C)=O + hydrogen atom, [H]   4.387
C-C   [C]#C + CC(=O)CC[CH]OC(C)=O                     5.303
C-H   [C]#CC(CCC(C)=O)OC(C)=O + hydrogen atom, [H]    5.791

### C#CC(COC(C)=O)OC(C)=O

bond  radicals formed                                 bond dissociation enthalpy (eV)
C-O   C#C[CH]COC(C)=O + CC([O])=O                     3.342
C-C   C#C[CH]OC(C)=O + [CH2]OC(C)=O                   3.406
C-H   C#C[C](COC(C)=O)OC(C)=O + hydrogen atom, [H]    3.908
C-O   C#CC([CH2])OC(C)=O + CC([O])=O                  3.934
C-C   C#CC(COC(C)=O)O[C]=O + methyl radical, [CH3]    4.115
C-C   C#CC(CO[C]=O)OC(C)=O + methyl radical, [CH3]    4.163
C-H   C#CC(COC(C)=O)OC([CH2])=O + hydrogen atom, [H]  4.280
C-H   C#CC(COC([CH2])=O)OC(C)=O + hydrogen atom, [H]  4.301
C-O   C#CC(C[O])OC(C)=O + acetyl radical, C[C]=O      4.391
C-H   C#CC([CH]OC(C)=O)OC(C)=O + hydrogen atom, [H]   4.412
C-O   C#CC([O])COC(C)=O + acetyl radical, C[C]=O      4.416
C-C   [C]#C + CC(=O)O[CH]COC(C)=O                     5.288
C-H   [C]#CC(COC(C)=O)OC(C)=O + hydrogen atom, [H]    5.795